## Calculated bonds broken and formed (isolated molecules, 298.15 K, bond dissociation enthalpies in kJ/mol, machine-learned potential, ±1.8 kJ/mol)

COCSCN + [H][H] -> C + NCSCO; broken C-O in COCSCN 337.7, H-H in [H][H] 435.4; formed C-H in C 438.0, O-H in NCSCO 436.0; ΔH 773.1 - 874.0 = -100.9 kJ/mol